Computed conformers (gas phase, atoms numbered as in the SMILES, hydrogens last, machine-learned potential, ±0.1 kcal/mol)

C=C(C)/C=C\[C@@H]1C[C@H]1C(C)=O:

conformer  shape                                                     relative energy (kcal/mol)
1          C1-C2-C4-C5 -180°; C4-C5-C6-C7 -154°; C7-C8-C9-C10 -152°  0.00
2          C1-C2-C4-C5 -42°; C4-C5-C6-C7 -165°; C7-C8-C9-C10 -155°   0.28
3          C1-C2-C4-C5 37°; C4-C5-C6-C7 126°; C7-C8-C9-C10 -147°     1.39
4          C1-C2-C4-C5 39°; C4-C5-C6-C7 124°; C7-C8-C9-C10 -146°     1.41

C=C/C=C(/C(=O)c1ccc(N)cc1)C1CCC1:

conformer  shape                                                                                          relative energy (kcal/mol)
1          C1-C2-C3-C4 179°; C3-C4-C5-O6 139°; C4-C5-C7-C8 157°; C9-C10-N11-H24 158°; C3-C4-C14-C15 150°  0.00
2          C1-C2-C3-C4 178°; C3-C4-C5-O6 136°; C4-C5-C7-C8 -24°; C9-C10-N11-H24 158°; C3-C4-C14-C15 151°  0.07
3          C1-C2-C3-C4 179°; C3-C4-C5-O6 141°; C4-C5-C7-C8 155°; C9-C10-N11-H24 158°; C3-C4-C14-C15 144°  0.08
4          C1-C2-C3-C4 179°; C3-C4-C5-O6 -48°; C4-C5-C7-C8 162°; C9-C10-N11-H24 25°; C3-C4-C14-C15 160°   1.35

C=C/C=C(\C(=O)c1ccc(N)cc1)C1CCC1:

conformer  shape                                                                                              relative energy (kcal/mol)
1          C1-C2-C3-C4 179°; C3-C4-C5-O6 121°; C4-C5-C7-C8 172°; C9-C10-N11-H24 159°; C3-C4-C14-C15 120°      0.00
2          C1-C2-C3-C4 -179°; C3-C4-C5-O6 -108°; C4-C5-C7-C8 -179°; C9-C10-N11-H24 -24°; C3-C4-C14-C15 -135°  0.14
3          C1-C2-C3-C4 179°; C3-C4-C5-O6 100°; C4-C5-C7-C8 5°; C9-C10-N11-H24 159°; C3-C4-C14-C15 -11°        0.64
4          C1-C2-C3-C4 -179°; C3-C4-C5-O6 -82°; C4-C5-C7-C8 170°; C9-C10-N11-H24 24°; C3-C4-C14-C15 120°      0.76

CS(=O)(=O)OCC(=O)NCCN:

conformer  shape                                                                                                                         relative energy (kcal/mol)
1          C1-S2-O5-C6 -113°; S2-O5-C6-C7 66°; O5-C6-C7-O8 30°; C6-C7-N9-C10 177°; C7-N9-C10-C11 168°                                    0.00
2          C1-S2-O5-C6 150°; S2-O5-C6-C7 93°; O5-C6-C7-O8 164°; C6-C7-N9-C10 -176°; C7-N9-C10-C11 -101°; hydrogen bond N9-H···O4 2.10 Å  0.28
3          C1-S2-O5-C6 -148°; S2-O5-C6-C7 -92°; O5-C6-C7-O8 -166°; C6-C7-N9-C10 176°; C7-N9-C10-C11 85°; hydrogen bond N9-H···O4 2.13 Å  0.45
4          C1-S2-O5-C6 143°; S2-O5-C6-C7 89°; O5-C6-C7-O8 170°; C6-C7-N9-C10 -176°; C7-N9-C10-C11 83°; hydrogen bond N9-H···O3 2.17 Å    0.62
5          C1-S2-O5-C6 143°; S2-O5-C6-C7 90°; O5-C6-C7-O8 167°; C6-C7-N9-C10 -177°; C7-N9-C10-C11 -85°; hydrogen bond N9-H···O4 2.14 Å   0.62

CCOCC(C)(C)[C@@H](OC(=O)N1C[C@@H](Cl)N[C@@H]1N)C(=O)O:

conformer  shape                                                                                                                                                            relative energy (kcal/mol)
1          C1-C2-O3-C4 179°; C2-O3-C4-C5 -177°; O3-C4-C5-C6 177°; C4-C5-C8-O9 58°; C5-C8-O9-C10 -171°                                                                       0.00
2          C1-C2-O3-C4 179°; C2-O3-C4-C5 169°; O3-C4-C5-C6 59°; C4-C5-C8-O9 174°; C5-C8-O9-C10 -169°                                                                        0.16
3          C1-C2-O3-C4 -71°; C2-O3-C4-C5 -170°; O3-C4-C5-C6 66°; C4-C5-C8-O9 -178°; C5-C8-O9-C10 -169°                                                                      2.58
4          C1-C2-O3-C4 -178°; C2-O3-C4-C5 -178°; O3-C4-C5-C6 177°; C4-C5-C8-O9 -72°; C5-C8-O9-C10 -147°; hydrogen bond N18-H···O3 2.29 Å; hydrogen bond O21-H···O11 1.72 Å  6.17
5          C1-C2-O3-C4 -77°; C2-O3-C4-C5 -179°; O3-C4-C5-C6 -180°; C4-C5-C8-O9 177°; C5-C8-O9-C10 -168°                                                                     6.93

CCOCC(C)(C)[C@@H](OC(=O)N1C[C@@H](Cl)N[C@H]1N)C(=O)O:

conformer  shape                                                                                                                        relative energy (kcal/mol)
1          C1-C2-O3-C4 -77°; C2-O3-C4-C5 169°; O3-C4-C5-C6 58°; C4-C5-C8-O9 -61°; C5-C8-O9-C10 -163°                                    0.00
2          C1-C2-O3-C4 -70°; C2-O3-C4-C5 -164°; O3-C4-C5-C6 162°; C4-C5-C8-O9 56°; C5-C8-O9-C10 -169°; hydrogen bond N18-H···O3 2.06 Å  0.73
3          C1-C2-O3-C4 -69°; C2-O3-C4-C5 -166°; O3-C4-C5-C6 63°; C4-C5-C8-O9 172°; C5-C8-O9-C10 -124°                                   2.61
4          C1-C2-O3-C4 69°; C2-O3-C4-C5 155°; O3-C4-C5-C6 -178°; C4-C5-C8-O9 174°; C5-C8-O9-C10 -111°                                   3.32
5          C1-C2-O3-C4 -70°; C2-O3-C4-C5 -167°; O3-C4-C5-C6 -62°; C4-C5-C8-O9 47°; C5-C8-O9-C10 88°                                     3.52